Computed electron affinities of radicals (gas phase, 298.15 K, machine-learned potential, ±2 kJ/mol):

radical	anion	electron affinity (kJ/mol)
[CH2]C(=O)OC1CCN(CO)C(=O)C1	[CH2-]C(=O)OC1CCN(CO)C(=O)C1	203.7
CC1CCCC(Cc2cccc(O)n2)C([S])C1	CC1CCCC(Cc2cccc(O)n2)C([S-])C1	218.3
CC(=O)OC1[CH]C(=O)N(CO)CC1	CC(=O)OC1[CH-]C(=O)N(CO)CC1	220.0
Cc1ccc([CH]C(=O)ON=CC(F)(F)F)cc1	Cc1ccc([CH-]C(=O)ON=CC(F)(F)F)cc1	234.5
[CH2]S(=O)C(=O)C(=CC=C)C(N)=O	C=CC=C(C(N)=O)C(=O)S([CH2-])=O	242.0
CC(=O)OC1CCN(C[O])C(=O)C1	CC(=O)OC1CCN(C[O-])C(=O)C1	249.0
CC1CCCC(Cc2cccc([O])n2)C(S)C1	CC1CCCC(Cc2cccc([O-])n2)C(S)C1	287.1
CC(C)C[N]C(=O)c1cccc([N+](=O)[O-])c1	CC(C)C[N-]C(=O)c1cccc([N+](=O)[O-])c1	323.4
C=CC=C(C([NH])=O)C(=O)S(C)=O	C=CC=C(C([NH-])=O)C(=O)S(C)=O	337.0
[O]c1cc([N+](=O)[O-])on1	O=[N+]([O-])c1cc([O-])no1	349.7